Calculated geometry and vibrations (isolated molecules, Å, at the energy minimum)

**C=C/C=C(\CO)C(=O)C(F)F, C7H8F2O2**

19
C=C/C=C(\CO)C(=O)C(F)F
C -2.8109 -1.1677 -1.0582
C -1.4736 -1.1439 -0.9740
C -0.7892 -0.1924 -0.1229
C 0.5468 -0.0942 0.0559
C 1.5811 -0.9804 -0.5869
O 2.4128 -0.2691 -1.4847
C 1.1151 0.9501 0.9196
O 2.3192 1.1042 1.0374
C 0.2300 1.9120 1.7206
F -0.6087 1.2296 2.5385
F -0.5317 2.6637 0.8887
H -3.3222 -1.8725 -1.6964
H -3.4171 -0.4786 -0.4856
H -0.8907 -1.8413 -1.5583
H -1.4377 0.4976 0.4013
H 1.1091 -1.7686 -1.1642
H 2.1772 -1.4523 0.1987
H 2.9336 0.3364 -0.9495
H 0.8569 2.5676 2.3200

Vibrational wavenumbers, cm⁻¹: 46, 69, 81, 115, 131, 163, 215, 247, 257, 322, 384, 400, 464, 487, 527, 601, 668, 714, 765, 786, 938, 949, 960, 1007, 1015, 1048, 1091, 1107, 1149, 1213, 1236, 1325, 1335, 1373, 1382, 1387, 1414, 1437, 1468, 1507, 1634, 1682, 1713, 3032, 3129, 3142, 3152, 3187, 3200, 3250, 3813
Zero-point energy: 89.7 kcal/mol
Entropy at 298.15 K (vibrations below 60 cm^-1 counted as 60): 444.7 J/(mol K)
Rotational constants (GHz): 1.115, 0.942, 0.579

**C=CCC(=O)/C=C\CSC, C8H12OS**

22
C=CCC(=O)/C=C\CSC
C -2.3404 0.8154 -2.4066
C -2.3093 0.4005 -1.1414
C -1.9056 -0.9806 -0.7140
C -0.6302 -0.9091 0.1110
O -0.6690 -1.0091 1.3235
C 0.6088 -0.6675 -0.6643
C 1.8637 -0.6783 -0.1859
C 2.2967 -0.8674 1.2260
S 2.8405 0.7251 1.9108
C 1.2586 1.5823 1.9708
H -2.6280 1.8251 -2.6599
H -2.0858 0.1500 -3.2213
H -2.5695 1.0876 -0.3441
H -1.7442 -1.6051 -1.5939
H -2.6718 -1.4298 -0.0843
H 0.4660 -0.4820 -1.7215
H 2.6662 -0.4811 -0.8882
H 1.5158 -1.2843 1.8516
H 3.1830 -1.4997 1.2659
H 0.8467 1.7081 0.9711
H 1.4545 2.5613 2.4018
H 0.5531 1.0387 2.5930

Vibrational wavenumbers, cm⁻¹: 16, 42, 75, 83, 97, 164, 180, 213, 228, 284, 361, 388, 408, 464, 597, 636, 691, 740, 796, 809, 841, 898, 926, 942, 963, 984, 997, 1015, 1023, 1056, 1078, 1178, 1201, 1255, 1264, 1285, 1294, 1323, 1360, 1446, 1454, 1467, 1471, 1478, 1492, 1664, 1687, 1741, 3045, 3052, 3075, 3118, 3134, 3144, 3148, 3153, 3159, 3168, 3178, 3239
Zero-point energy: 113.9 kcal/mol
Entropy at 298.15 K (vibrations below 60 cm^-1 counted as 60): 457.7 J/(mol K)
Rotational constants (GHz): 2.140, 0.545, 0.528

**COCNC(=O)[C@@H](N)Br, C4H9BrN2O2**

18
COCNC(=O)[C@@H](N)Br
C 0.4219 -0.3161 2.4564
O 1.2849 0.7375 2.0541
C 1.7311 0.6018 0.7376
N 0.6910 0.8186 -0.2430
C 0.0236 -0.2078 -0.8254
O 0.3268 -1.3794 -0.7209
C -1.1670 0.2048 -1.6791
N -1.4397 -0.7719 -2.6216
Br -2.6535 0.5238 -0.2982
H 0.2147 -0.1609 3.5103
H -0.5159 -0.2987 1.8988
H 0.9036 -1.2855 2.3123
H 2.5008 1.3563 0.6037
H 2.1353 -0.3936 0.5491
H 0.2559 1.7260 -0.2603
H -1.0805 1.1962 -2.1078
H -1.3283 -1.7028 -2.2449
H -2.3045 -0.6485 -3.1211

Vibrational wavenumbers, cm⁻¹: 43, 54, 99, 123, 170, 210, 230, 252, 328, 372, 403, 442, 519, 520, 605, 689, 740, 773, 895, 948, 1057, 1099, 1120, 1172, 1187, 1202, 1229, 1256, 1307, 1347, 1426, 1448, 1483, 1500, 1502, 1519, 1564, 1633, 1772, 3022, 3066, 3092, 3140, 3149, 3152, 3538, 3621, 3658
Zero-point energy: 91.0 kcal/mol
Entropy at 298.15 K (vibrations below 60 cm^-1 counted as 60): 431.9 J/(mol K)
Rotational constants (GHz): 1.627, 0.713, 0.569

**CN[C@@H]1CCC[C@@H](NC(C)=O)C1, C9H18N2O**

30
CN[C@@H]1CCC[C@@H](NC(C)=O)C1
C 3.2677 -0.3999 -0.1098
N 2.5712 0.7405 0.4688
C 1.1345 0.7332 0.2237
C 0.5561 2.0987 0.5680
C -0.9537 2.1322 0.3595
C -1.6402 1.0409 1.1772
C -1.0648 -0.3409 0.8880
N -1.4582 -0.7687 -0.4480
C -1.4885 -2.0792 -0.7988
C -1.9005 -2.3686 -2.2225
O -1.2096 -2.9713 -0.0149
C 0.4552 -0.3473 1.0573
H 3.0329 -1.3047 0.4468
H 3.0107 -0.5746 -1.1632
H 4.3409 -0.2381 -0.0368
H 2.9554 1.5901 0.0751
H 0.9226 0.5282 -0.8407
H 0.7915 2.3163 1.6136
H 1.0393 2.8687 -0.0389
H -1.3532 3.1079 0.6370
H -1.1744 2.0076 -0.7058
H -2.7170 1.0363 1.0003
H -1.4875 1.2498 2.2382
H -1.4891 -1.0725 1.5747
H -1.6623 -0.0787 -1.1467
H -2.8046 -2.9729 -2.2043
H -1.1177 -2.9565 -2.6956
H -2.0805 -1.4700 -2.8091
H 0.6987 -0.1680 2.1078
H 0.8249 -1.3389 0.7990

Vibrational wavenumbers, cm⁻¹: 35, 48, 62, 81, 113, 143, 203, 222, 250, 259, 334, 353, 385, 410, 444, 471, 487, 501, 614, 628, 684, 795, 808, 856, 866, 911, 923, 951, 978, 1005, 1045, 1048, 1059, 1068, 1075, 1101, 1134, 1154, 1180, 1191, 1200, 1251, 1270, 1278, 1293, 1319, 1345, 1360, 1381, 1384, 1388, 1400, 1411, 1415, 1461, 1480, 1486, 1487, 1493, 1495, 1501, 1508, 1509, 1528, 1546, 1741, 2904, 2966, 3012, 3022, 3038, 3041, 3056, 3068, 3079, 3084, 3087, 3088, 3106, 3130, 3141, 3145, 3515, 3659
Zero-point energy: 170.0 kcal/mol
Entropy at 298.15 K (vibrations below 60 cm^-1 counted as 60): 476.3 J/(mol K)
Rotational constants (GHz): 1.174, 0.648, 0.494

**CC(=O)[C@@H](CO)CS, C5H10O2S**

18
CC(=O)[C@@H](CO)CS
C 0.9837 0.7240 1.8779
C 1.0632 0.2380 0.4572
O 1.9659 0.5671 -0.2824
C -0.0379 -0.7007 -0.0162
C -1.4224 -0.1441 0.3346
O -1.5620 1.2303 0.0367
C 0.1245 -1.0822 -1.4819
S -0.2255 0.2330 -2.6887
H 0.1801 1.4575 1.9448
H 0.7470 -0.0935 2.5589
H 1.9249 1.1865 2.1572
H 0.0882 -1.6222 0.5676
H -1.6019 -0.2384 1.4040
H -2.1830 -0.7398 -0.1799
H -1.4279 1.3251 -0.9141
H 1.1289 -1.4522 -1.6694
H -0.5816 -1.8742 -1.7290
H 0.8357 0.9857 -2.3773

Vibrational wavenumbers, cm⁻¹: 69, 114, 149, 157, 193, 219, 281, 316, 355, 442, 485, 551, 572, 660, 697, 764, 815, 885, 957, 984, 1001, 1056, 1085, 1139, 1196, 1207, 1235, 1300, 1328, 1363, 1392, 1410, 1448, 1464, 1478, 1488, 1517, 1766, 2708, 2996, 3016, 3046, 3074, 3102, 3121, 3135, 3164, 3731
Zero-point energy: 92.4 kcal/mol
Entropy at 298.15 K (vibrations below 60 cm^-1 counted as 60): 397.5 J/(mol K)
Rotational constants (GHz): 2.267, 1.358, 1.082